Calculated bonds broken and formed (gas phase, 298.15 K, bond dissociation enthalpies in kcal/mol, ±0.5 kcal/mol):

C=CN1CCNCC1 + F (hydrogen fluoride) -> FN1CCNCC1 + C=C (ethylene): ΔH 52.8 kcal/mol
  broken: N-C in C=CN1CCNCC1 96.3, F-H in F (hydrogen fluoride) 136.3
  formed: N-F in FN1CCNCC1 69.3, C-H in C=C (ethylene) 110.5

OB(O)c1ncc[nH]1 + CCl (chloromethane) -> Cc1cnc(B(O)O)[nH]1 + Cl (hydrogen chloride): ΔH -11.0 kcal/mol
  broken: C-H in OB(O)c1ncc[nH]1 120.2, C-Cl in CCl (chloromethane) 83.6
  formed: C-C in Cc1cnc(B(O)O)[nH]1 111.8, H-Cl in Cl (hydrogen chloride) 103.0